Calculated isomers of C5H8BrFO (gas phase, 298.15 K, from a machine-learned potential, ±0.4 kcal/mol)

{"isomer": "F[C@H](Br)CC[C@H]1CO1", "relative_enthalpy_kcal_per_mol": 31.0}
{"isomer": "CC(=O)CC[C@H](F)Br", "relative_enthalpy_kcal_per_mol": 0.8}
{"isomer": "F[C@H]1CCC[C@H](Br)O1", "relative_enthalpy_kcal_per_mol": 0.0}